Geometry (calculated, gas phase, Å, at the energy minimum)

22
C8H11ClO2
C 0.9667 0.1632 -1.7161
H 1.6956 -0.3353 -2.3506
H 1.8491 2.1367 -1.7855
Cl -0.8066 2.7351 -0.8957
H 0.1166 0.4702 -2.3301
H -1.3909 0.0666 -0.2248
H -1.4233 -2.8686 0.0473
C -0.4993 -0.2396 0.3336
H -2.0049 -3.0673 1.7214
H 1.0736 2.8542 0.4716
H -2.7915 -1.9141 0.6179
H 0.9830 0.6826 1.5845
H 2.4662 1.1137 -0.4928
H -0.5886 1.4500 1.6704
O 0.8275 -1.9805 -0.6649
C -1.8412 -2.3604 0.9144
C -0.9023 -1.2802 1.3695
C 0.1253 0.9964 0.9858
C 0.4682 -0.8247 -0.6901
O -0.4907 -1.2100 2.5053
C 0.6051 2.0133 -0.0326
C 1.5626 1.3987 -1.0385
SMILES: CC(=O)[C@H]1C[C@H](Cl)CCC1=O

22
C8H11FO2
H -1.2610 -1.3656 1.3430
H -2.0442 3.2990 1.1575
C -1.4744 1.3123 0.6424
H -1.5324 -1.2144 -0.3794
C 1.1166 -1.7183 -1.1361
H 0.4471 -1.8727 -1.9847
H -0.4701 3.1605 0.3309
H 0.3903 0.4706 1.2830
C -0.3093 0.3508 0.4488
H 2.3540 -0.1631 -0.3212
C -0.7791 -1.1061 0.4018
O -2.6132 0.9408 0.4702
C 0.4767 0.6816 -0.8161
F 1.2583 -1.9940 1.2042
H 1.9579 -2.3997 -1.2531
C 0.3609 -2.0604 0.1295
C 1.6098 -0.2692 -1.1138
H 2.0626 0.0174 -2.0598
C -1.1355 2.7123 1.0671
H -0.0023 -3.0875 0.0962
H -0.6122 2.6899 2.0239
O 0.1996 1.6159 -1.5343
SMILES: CC(=O)[C@H]1C[C@H](F)CCC1=O

23
C8H12O3
H 0.6223 1.8616 1.2955
C -0.5793 -0.4546 -1.6330
H 0.3672 -1.0042 -1.6262
C -0.5252 0.0871 0.8839
C -1.2101 -0.6340 -0.2790
C 0.5822 -0.7970 1.4576
H -0.8171 -2.2290 2.2605
H 0.9159 -2.5732 2.5788
H -1.2344 -0.8993 -2.3782
H 0.2113 -2.8238 0.9741
H -0.9195 2.1573 0.5078
O 1.7176 -0.3896 1.5877
C 0.1943 -2.1909 1.8636
H -1.2814 0.1324 1.6719
H 2.1339 0.6960 0.0025
H 0.2384 1.0938 -2.8881
C -0.0514 1.4957 0.5193
O 1.8704 0.9262 -0.8952
H -1.1912 1.5931 -1.9891
C 0.6235 1.6004 -0.8430
C -0.2672 1.0133 -1.9269
O -2.1888 -1.3222 -0.0899
H 0.7886 2.6611 -1.0546
SMILES: CC(=O)[C@H]1C[C@@H](O)CCC1=O

23
C8H12O2S
H -0.0831 -2.8293 -0.7695
H 2.9281 1.8597 -0.9399
H -1.5495 0.9418 0.0757
O -0.0502 2.5378 -1.2800
C 0.8061 1.7060 -1.0856
C 0.3842 -0.7670 -0.9491
C -0.6913 0.7485 0.7224
H 2.2207 2.6431 -2.3735
H 0.9272 -2.1807 0.5318
C -0.9796 -0.4582 1.6061
H 2.3556 0.8679 -2.2807
C 0.0640 -1.9780 -0.1089
S -2.3906 -0.1607 2.7099
C 0.5449 0.5261 -0.1570
C -1.1639 -1.7183 0.7703
C 2.1668 1.7805 -1.7174
H -0.1461 -0.6083 2.2993
H -2.0451 -1.5933 0.1357
H -1.3522 -2.5741 1.4163
O 0.4711 -0.8098 -2.1556
H 1.4232 0.3870 0.4850
H -3.2874 0.0374 1.7357
H -0.5530 1.6416 1.3290
SMILES: CC(=O)[C@H]1C[C@@H](S)CCC1=O